Calculated conformers (gas phase, atoms numbered as in the SMILES, hydrogens last, ±0.4 kJ/mol):

**C[C@@H]1C[C@@H](CC(=O)O)NC[C@@H]1N**

conformer  shape                                                                                                                                                                    energy above the lowest (kJ/mol)
1          C3-C4-C5-C6 57°; C4-C5-C6-O7 -143°; C5-C6-O8-H22 -5°; C10-C11-N12-H27 -176°; C1 on C2 axial; C5 on C4 equatorial; N12 on C11 equatorial; hydrogen bond O8-H···N9 1.79 Å  0.00
2          C3-C4-C5-C6 -175°; C4-C5-C6-O7 -6°; C5-C6-O8-H22 179°; C10-C11-N12-H27 -65°; C1 on C2 axial; C5 on C4 equatorial; N12 on C11 equatorial; hydrogen bond N9-H···O7 2.27 Å  2.11
3          C3-C4-C5-C6 64°; C4-C5-C6-O7 15°; C5-C6-O8-H22 -178°; C10-C11-N12-H27 179°; C1 on C2 axial; C5 on C4 equatorial; N12 on C11 equatorial; hydrogen bond N9-H···O7 2.23 Å   6.66
4          C3-C4-C5-C6 -69°; C4-C5-C6-O7 -16°; C5-C6-O8-H22 178°; C10-C11-N12-H27 -176°; C1 on C2 axial; C5 on C4 equatorial; N12 on C11 equatorial                                 8.23
5          C3-C4-C5-C6 -63°; C4-C5-C6-O7 114°; C5-C6-O8-H22 179°; C10-C11-N12-H27 -177°; C1 on C2 axial; C5 on C4 equatorial; N12 on C11 equatorial                                 10.24

**C[C@@H]1C[C@H](CC(=O)O)NC[C@H]1N**

conformer  shape                                                                                                                                                                          energy above the lowest (kJ/mol)
1          C3-C4-C5-C6 175°; C4-C5-C6-O7 8°; C5-C6-O8-H22 -179°; C10-C11-N12-H27 -61°; C1 on C2 equatorial; C5 on C4 equatorial; N12 on C11 equatorial; hydrogen bond N9-H···O7 2.25 Å    0.00
2          C3-C4-C5-C6 171°; C4-C5-C6-O7 -146°; C5-C6-O8-H22 -1°; C10-C11-N12-H27 -172°; C1 on C2 equatorial; C5 on C4 equatorial; N12 on C11 equatorial; hydrogen bond O8-H···N9 1.78 Å  1.48
3          C3-C4-C5-C6 -63°; C4-C5-C6-O7 -15°; C5-C6-O8-H22 178°; C10-C11-N12-H27 -173°; C1 on C2 equatorial; C5 on C4 equatorial; N12 on C11 equatorial; hydrogen bond N9-H···O7 2.23 Å  5.60
4          C3-C4-C5-C6 70°; C4-C5-C6-O7 18°; C5-C6-O8-H22 -178°; C10-C11-N12-H27 -177°; C1 on C2 equatorial; C5 on C4 equatorial; N12 on C11 equatorial                                   7.42
5          C3-C4-C5-C6 69°; C4-C5-C6-O7 15°; C5-C6-O8-H22 -178°; C10-C11-N12-H27 -57°; C1 on C2 equatorial; C5 on C4 equatorial; N12 on C11 equatorial                                    9.05

**C[C@@H]1C[C@@H](CC(=O)c2nnc3nonc3n2)C[C@@H]1Cl**

conformer  shape                                                 energy above the lowest (kJ/mol)
1          C3-C4-C5-C6 -62°; C4-C5-C6-O7 110°; C5-C6-C8-N9 152°  0.00
2          C3-C4-C5-C6 -68°; C4-C5-C6-O7 -1°; C5-C6-C8-N9 179°   0.43
3          C3-C4-C5-C6 175°; C4-C5-C6-O7 -115°; C5-C6-C8-N9 29°  1.60
4          C3-C4-C5-C6 -63°; C4-C5-C6-O7 113°; C5-C6-C8-N9 -29°  1.76
5          C3-C4-C5-C6 -175°; C4-C5-C6-O7 2°; C5-C6-C8-N9 2°     3.16

**C[C@@H]1C[C@@H](CC(=O)c2nnc3nonc3n2)C[C@H]1Cl**

conformer  shape                                                 energy above the lowest (kJ/mol)
1          C3-C4-C5-C6 -174°; C4-C5-C6-O7 3°; C5-C6-C8-N9 179°   0.00
2          C3-C4-C5-C6 -173°; C4-C5-C6-O7 7°; C5-C6-C8-N9 -179°  1.87
3          C3-C4-C5-C6 -178°; C4-C5-C6-O7 6°; C5-C6-C8-N9 -6°    3.02
4          C3-C4-C5-C6 -173°; C4-C5-C6-O7 5°; C5-C6-C8-N9 -1°    3.72
5          C3-C4-C5-C6 -176°; C4-C5-C6-O7 6°; C5-C6-C8-N9 175°   3.93

**C[C@@H]1C[C@H](CC(=O)c2nnc3nonc3n2)C[C@@H]1Cl**

conformer  shape                                                energy above the lowest (kJ/mol)
1          C3-C4-C5-C6 172°; C4-C5-C6-O7 0°; C5-C6-C8-N9 161°   0.00
2          C3-C4-C5-C6 66°; C4-C5-C6-O7 4°; C5-C6-C8-N9 177°    0.67
3          C3-C4-C5-C6 173°; C4-C5-C6-O7 -6°; C5-C6-C8-N9 10°   1.55
4          C3-C4-C5-C6 172°; C4-C5-C6-O7 -3°; C5-C6-C8-N9 -1°   1.82
5          C3-C4-C5-C6 -52°; C4-C5-C6-O7 91°; C5-C6-C8-N9 167°  2.07

**C[C@@H]1C[C@@H](C[C@@H](Br)[C@@H]2NCC[C@@H]2CO)O[C@@H]1/C=N\OC(=O)O**

conformer  shape                                                                                                                                 energy above the lowest (kJ/mol)
1          C3-C4-C5-C6 175°; C4-C5-C6-Br7 71°; C5-C6-C8-N9 -180°; C11-C12-C13-O14 68°; C12-C13-O14-H42 -66°                                      0.00
2          C3-C4-C5-C6 178°; C4-C5-C6-Br7 71°; C5-C6-C8-N9 -175°; C11-C12-C13-O14 -60°; C12-C13-O14-H42 79°; hydrogen bond O22-H···N18 1.86 Å    0.50
3          C3-C4-C5-C6 -175°; C4-C5-C6-Br7 155°; C5-C6-C8-N9 -69°; C11-C12-C13-O14 173°; C12-C13-O14-H42 103°; hydrogen bond O22-H···N18 1.86 Å  0.88
4          C3-C4-C5-C6 45°; C4-C5-C6-Br7 74°; C5-C6-C8-N9 178°; C11-C12-C13-O14 -59°; C12-C13-O14-H42 -17°; hydrogen bond O14-H···N9 1.95 Å      1.03
5          C3-C4-C5-C6 -89°; C4-C5-C6-Br7 66°; C5-C6-C8-N9 -70°; C11-C12-C13-O14 173°; C12-C13-O14-H42 102°                                      14.25